## Reaction enthalpies from bond strengths (computed, gas phase, 298.15 K, bond dissociation enthalpies in kcal/mol, machine-learned potential, ±0.6 kcal/mol)

CC(C)(C)c1ccccc1-c1ccccc1 + N -> Nc1ccccc1 + CC(C)(C)c1ccccc1; broken C-C in CC(C)(C)c1ccccc1-c1ccccc1 110.0, N-H in N 107.2; formed C-N in Nc1ccccc1 103.9, C-H in CC(C)(C)c1ccccc1 111.2; ΔH 217.2 - 215.1 = 2.1 kcal/mol